Calculated vibrations of CC(C)NC(=O)c1ccc(NN)nc1, C9H14N4O (isolated molecules, harmonic)

Harmonic vibrations (cm^-1): 34, 46, 75, 78, 110, 147, 186, 200, 236, 253, 267, 269, 291, 360, 413, 419, 442, 455, 484, 499, 540, 547, 646, 709, 739, 792, 839, 849, 871, 892, 936, 954, 961, 983, 1001, 1008, 1035, 1143, 1152, 1167, 1192, 1194, 1215, 1290, 1304, 1327, 1351, 1362, 1376, 1393, 1405, 1408, 1424, 1491, 1496, 1497, 1504, 1518, 1527, 1565, 1614, 1657, 1712, 1723, 3031, 3034, 3084, 3106, 3116, 3131, 3135, 3161, 3188, 3213, 3467, 3546, 3624, 3636
Zero-point energy: 147.3 kcal/mol
Entropy at 298.15 K (vibrations below 60 cm^-1 counted as 60): 499.5 J/(mol K)
Rotational constants (GHz): 1.855, 0.289, 0.260